## Conformers (computed, isolated molecules, atoms numbered as in the SMILES, hydrogens last, from a machine-learned potential, ±0.004 eV)

### NC[C@H](S)Cl

conformer	shape	ΔE (eV)
1	H6-N1-C2-C3 72°; N1-C2-C3-S4 60°; C2-C3-S4-H11 -40°	0.000
2	H6-N1-C2-C3 -58°; N1-C2-C3-S4 -176°; C2-C3-S4-H11 -53°	0.025
3	H6-N1-C2-C3 -70°; N1-C2-C3-S4 -172°; C2-C3-S4-H11 -57°	0.040
4	H6-N1-C2-C3 58°; N1-C2-C3-S4 61°; C2-C3-S4-H11 176°	0.044
5	H6-N1-C2-C3 -57°; N1-C2-C3-S4 -177°; C2-C3-S4-H11 176°	0.046

### NCC[C@H](Cl)C(F)(F)F

conformer	shape	ΔE (eV)
1	H10-N1-C2-C3 -74°; N1-C2-C3-C4 -60°; C2-C3-C4-Cl5 -69°; C3-C4-C6-F7 -62°	0.000
2	H10-N1-C2-C3 -155°; N1-C2-C3-C4 -52°; C2-C3-C4-Cl5 -59°; C3-C4-C6-F7 60°	0.036
3	H10-N1-C2-C3 70°; N1-C2-C3-C4 -57°; C2-C3-C4-Cl5 -61°; C3-C4-C6-F7 -60°	0.069
4	H10-N1-C2-C3 -69°; N1-C2-C3-C4 -178°; C2-C3-C4-Cl5 -66°; C3-C4-C6-F7 -61°	0.082
5	H10-N1-C2-C3 57°; N1-C2-C3-C4 -178°; C2-C3-C4-Cl5 -66°; C3-C4-C6-F7 -61°	0.083

### NCC[C@H](Cl)Oc1ccccc1

conformer	shape	ΔE (eV)
1	H13-N1-C2-C3 74°; N1-C2-C3-C4 62°; C2-C3-C4-Cl5 -173°; C3-C4-O6-C7 -161°; C4-O6-C7-C8 -10°	0.000
2	H13-N1-C2-C3 170°; N1-C2-C3-C4 -61°; C2-C3-C4-Cl5 -67°; C3-C4-O6-C7 -163°; C4-O6-C7-C8 -5°	0.006
3	H13-N1-C2-C3 -174°; N1-C2-C3-C4 58°; C2-C3-C4-Cl5 -177°; C3-C4-O6-C7 -157°; C4-O6-C7-C8 63°	0.021
4	H13-N1-C2-C3 -158°; N1-C2-C3-C4 -52°; C2-C3-C4-Cl5 -56°; C3-C4-O6-C7 -162°; C4-O6-C7-C8 173°	0.029
5	H13-N1-C2-C3 -82°; N1-C2-C3-C4 54°; C2-C3-C4-Cl5 178°; C3-C4-O6-C7 -161°; C4-O6-C7-C8 -9°	0.031

### NCC[C@H](Cl)c1ccco1

conformer	shape	ΔE (eV)
1	H11-N1-C2-C3 -171°; N1-C2-C3-C4 62°; C2-C3-C4-Cl5 -175°; C3-C4-C6-C7 -130°	0.000
2	H11-N1-C2-C3 167°; N1-C2-C3-C4 -62°; C2-C3-C4-Cl5 -67°; C3-C4-C6-C7 -132°	0.003

### NCC[C@H](O)Cl

conformer	shape	ΔE (eV)
1	H7-N1-C2-C3 -75°; N1-C2-C3-C4 -61°; C2-C3-C4-O5 60°; C3-C4-O5-H14 -37°; hydrogen bond O5-H···N1 1.88 Å	0.000
2	H7-N1-C2-C3 -169°; N1-C2-C3-C4 73°; C2-C3-C4-O5 -44°; C3-C4-O5-H14 -3°; hydrogen bond O5-H···N1 1.88 Å	0.125
3	H7-N1-C2-C3 175°; N1-C2-C3-C4 41°; C2-C3-C4-O5 28°; C3-C4-O5-H14 -54°; hydrogen bond O5-H···N1 1.95 Å	0.142
4	H7-N1-C2-C3 -71°; N1-C2-C3-C4 -63°; C2-C3-C4-O5 -66°; C3-C4-O5-H14 174°	0.168
5	H7-N1-C2-C3 -84°; N1-C2-C3-C4 53°; C2-C3-C4-O5 177°; C3-C4-O5-H14 175°	0.187

### Nc1ccc([C@H](Cl)CC(=O)O)cc1

conformer	shape	ΔE (eV)
1	H14-N1-C2-C3 157°; C4-C5-C6-Cl7 -127°; C5-C6-C8-C9 -67°; C6-C8-C9-O10 -29°; C8-C9-O11-H21 178°	0.000
2	H14-N1-C2-C3 25°; C4-C5-C6-Cl7 -118°; C5-C6-C8-C9 -169°; C6-C8-C9-O10 33°; C8-C9-O11-H21 -178°	0.013
3	H14-N1-C2-C3 26°; C4-C5-C6-Cl7 -116°; C5-C6-C8-C9 -59°; C6-C8-C9-O10 132°; C8-C9-O11-H21 -180°	0.031
4	H14-N1-C2-C3 -157°; C4-C5-C6-Cl7 64°; C5-C6-C8-C9 -178°; C6-C8-C9-O10 -133°; C8-C9-O11-H21 -180°	0.033